# Deprotonation enthalpies (calculated, isolated molecules, 298.15 K, from a machine-learned potential, ±0.6 kcal/mol)

## Sc1cc2cccc(Cc3ccccc3)c2[nH]1

| ion formed | atom | deprotonation enthalpy (kcal/mol) |
| --- | --- | --- |
| [S-]c1cc2cccc(Cc3ccccc3)c2[nH]1 | S | 331.4 |
| Sc1cc2cccc(Cc3ccccc3)c2[n-]1 | N | 340.7 |

## O=S(=O)(Nc1ccccc1)c1cc2cnccc2c(B(O)O)n1

| ion formed | atom | deprotonation enthalpy (kcal/mol) |
| --- | --- | --- |
| O=S(=O)([N-]c1ccccc1)c1cc2cnccc2c(B(O)O)n1 | N | 329.2 |
| O=S(=O)(Nc1ccccc1)c1cc2cnccc2c(B([O-])O)n1 | O | 337.1 |

## CC(=O)ON1CCC(C=O)CC1=O

| ion formed | atom | deprotonation enthalpy (kcal/mol) |
| --- | --- | --- |
| CC(=O)ON1CC[C-](C=O)CC1=O | C | 350.5 |
| [CH2-]C(=O)ON1CCC(C=O)CC1=O | C | 359.4 |
| CC(=O)ON1CCC(C=O)[CH-]C1=O | C | 360.5 |